**Computed enthalpies of isomers (gas phase, 298.15 K)**

C13H13N5O6 (±0.015 eV):

isomer: relative enthalpy (eV)
COC(=O)c1noc(/C=N/[C@@]2(C(=O)c3ccon3)NC[C@@H]2CO)n1: 0.000
COC(=O)c1noc(/C=N\[C@@]2(C(=O)c3ccon3)NC[C@@H]2CO)n1: 0.352
COC(=O)c1noc(/C=N/[C@@]2(C(=O)c3ccon3)NC[C@H]2CO)n1: 0.044
COC(=O)c1noc(/C=N\[C@@]2(C(=O)c3ccon3)NC[C@H]2CO)n1: 0.256

C7H10F2O (±0.009 eV):

C=CO[C@@H](/C=C/C)C(F)F: 0.000
C=CO[C@@H](/C=C\C)C(F)F: 0.052

C6H13NO (±0.008 eV):

CCC/C(CC)=N/O: 0.003
CCC/C(CC)=N\O: 0.000

C6H11NO2S (±0.009 eV):

NC(=O)[C@@H]1CC[C@H](S)OC1: 0.000
NC(=O)[C@@H]1CC[C@@H](S)OC1: 0.058

C17H26N2 (±0.04 eV):

C[C@@H]1CC[C@H]2CC[C@@H](CCc3ccnnc3)C[C@@H]2C1: 0.611
c1cncc(CCC[C@@H]2CCN[C@@H]3CCCC[C@@H]23)c1: 0.000
c1ccc(CN[C@@H]2C[C@@H]3CCCCC[C@H]3CN2)cc1: 0.367
c1ccc(N[C@@]23CCCCCC[C@H]2CNCC3)cc1: 0.618
c1cnc2c(c1)CCCCC[C@@H]2NC1CCCCC1: 0.327
c1ccc(CN[C@@H]2CCCCC[C@H]3CCN[C@@H]32)cc1: 0.756

C8H14O3 (±0.009 eV):

COC(=O)[C@@H]1CCC[C@H]1CO: 0.000
COC(=O)[C@@H]1CCC[C@@H]1CO: 0.001

C13H11ClO (±0.011 eV):

C#C[C@@H](/C=C/c1ccc(Cl)cc1)OC=C: 0.000
C#C[C@@H](/C=C\c1ccc(Cl)cc1)OC=C: 0.058

C7H13ClO (±0.008 eV):

OC[C@@H]1CCCC[C@H]1Cl: 0.005
OC[C@@H]1CCCC[C@@H]1Cl: 0.000